Geometry, computed (gas phase, Å, at the energy minimum)

20
C6H10N2OS
H 0.056 0.619 -2.156
H -2.974 -0.789 1.399
C -0.709 -0.094 -0.273
C 0.916 -0.484 1.362
H 0.109 1.809 -0.832
C -3.260 -0.800 0.352
C 1.939 0.356 0.629
H -3.065 -1.776 -0.086
N 3.382 1.153 -2.357
H 2.940 -0.047 0.767
O -0.397 -0.007 1.107
N 1.613 0.312 -0.800
C 0.245 0.754 -1.094
H -0.632 -1.141 -0.591
H 1.910 1.385 1.001
S -2.379 0.488 -0.546
H 1.064 -0.416 2.436
H -4.319 -0.575 0.262
H 1.004 -1.530 1.049
C 2.557 0.784 -1.627

Structure: CS[C@H]1CN(C#N)CCO1